Calculated enthalpies of homolysis (gas phase, 298.15 K, ±0.6 kcal/mol)

CC(=O)OC1CCC(=O)C(C(N)=O)C1

bond: radicals formed, enthalpy of homolysis (kcal/mol)
C-C: methyl radical ([CH3]) + NC(=O)C1CC(O[C]=O)CCC1=O, 95.3
C-O: acetyl radical (C[C]=O) + NC(=O)C1CC([O])CCC1=O, 102.0
C-O: CC([O])=O + NC(=O)C1C[CH]CCC1=O, 91.2
C-C: CC(=O)OC1C[CH]C(=O)CC1 + N[C]=O, 80.1
C-N: CC(=O)OC1CCC(=O)C([C]=O)C1 + amino radical ([NH2]), 101.0
C-H: [CH2]C(=O)OC1CCC(=O)C(C(N)=O)C1 + hydrogen atom ([H]), 99.2
C-H: CC(=O)O[C]1CCC(=O)C(C(N)=O)C1 + hydrogen atom ([H]), 100.1
C-H: CC(=O)OC1[CH]CC(=O)C(C(N)=O)C1 + hydrogen atom ([H]), 100.5
C-H: CC(=O)OC1C[CH]C(=O)C(C(N)=O)C1 + hydrogen atom ([H]), 89.9
C-H: CC(=O)OC1CCC(=O)[C](C(N)=O)C1 + hydrogen atom ([H]), 87.2
N-H: CC(=O)OC1CCC(=O)C(C([NH])=O)C1 + hydrogen atom ([H]), 114.8
C-H: CC(=O)OC1[CH]C(C(N)=O)C(=O)CC1 + hydrogen atom ([H]), 101.1

CC(=O)OC1CCC(=O)C(C)C1

C-C: methyl radical ([CH3]) + CC1CC(O[C]=O)CCC1=O, 94.1
C-O: acetyl radical (C[C]=O) + CC1CC([O])CCC1=O, 101.0
C-O: CC([O])=O + CC1C[CH]CCC1=O, 90.5
C-C: CC(=O)OC1C[CH]C(=O)CC1 + methyl radical ([CH3]), 81.9
C-H: [CH2]C(=O)OC1CCC(=O)C(C)C1 + hydrogen atom ([H]), 98.5
C-H: CC(=O)O[C]1CCC(=O)C(C)C1 + hydrogen atom ([H]), 99.9
C-H: CC(=O)OC1[CH]CC(=O)C(C)C1 + hydrogen atom ([H]), 100.0
C-H: CC(=O)OC1C[CH]C(=O)C(C)C1 + hydrogen atom ([H]), 92.3
C-H: C[C]1CC(OC(C)=O)CCC1=O + hydrogen atom ([H]), 88.1
C-H: [CH2]C1CC(OC(C)=O)CCC1=O + hydrogen atom ([H]), 102.1
C-H: CC(=O)OC1[CH]C(C)C(=O)CC1 + hydrogen atom ([H]), 100.1

CC(=O)OC1CCC(=O)C(C=O)C1

C-C: methyl radical ([CH3]) + O=[C]OC1CCC(=O)C(C=O)C1, 94.6
C-O: acetyl radical (C[C]=O) + [O]C1CCC(=O)C(C=O)C1, 101.4
C-O: CC([O])=O + O=CC1C[CH]CCC1=O, 90.8
C-C: CC(=O)OC1C[CH]C(=O)CC1 + formyl radical ([CH]=O), 74.0
C-H: [CH2]C(=O)OC1CCC(=O)C(C=O)C1 + hydrogen atom ([H]), 98.7
C-H: CC(=O)O[C]1CCC(=O)C(C=O)C1 + hydrogen atom ([H]), 100.3
C-H: CC(=O)OC1[CH]CC(=O)C(C=O)C1 + hydrogen atom ([H]), 100.0
C-H: CC(=O)OC1C[CH]C(=O)C(C=O)C1 + hydrogen atom ([H]), 90.1
C-H: CC(=O)OC1CCC(=O)[C](C=O)C1 + hydrogen atom ([H]), 85.9
C-H: CC(=O)OC1CCC(=O)C([C]=O)C1 + hydrogen atom ([H]), 89.3
C-H: CC(=O)OC1[CH]C(C=O)C(=O)CC1 + hydrogen atom ([H]), 99.7

CC(=O)OC1CCC(=O)C(CO)C1

C-C: methyl radical ([CH3]) + O=[C]OC1CCC(=O)C(CO)C1, 94.1
C-O: acetyl radical (C[C]=O) + [O]C1CCC(=O)C(CO)C1, 101.0
C-O: CC([O])=O + O=C1CC[CH]CC1CO, 90.7
C-C: CC(=O)OC1C[CH]C(=O)CC1 + [CH2]O, 80.9
C-O: [CH2]C1CC(OC(C)=O)CCC1=O + hydroxyl radical ([OH]), 96.9
C-H: [CH2]C(=O)OC1CCC(=O)C(CO)C1 + hydrogen atom ([H]), 99.1
C-H: CC(=O)O[C]1CCC(=O)C(CO)C1 + hydrogen atom ([H]), 100.3
C-H: CC(=O)OC1[CH]CC(=O)C(CO)C1 + hydrogen atom ([H]), 99.7
C-H: CC(=O)OC1C[CH]C(=O)C(CO)C1 + hydrogen atom ([H]), 92.3
C-H: CC(=O)OC1CCC(=O)[C](CO)C1 + hydrogen atom ([H]), 90.9
C-H: CC(=O)OC1CCC(=O)C([CH]O)C1 + hydrogen atom ([H]), 95.6
O-H: CC(=O)OC1CCC(=O)C(C[O])C1 + hydrogen atom ([H]), 107.6
C-H: CC(=O)OC1[CH]C(CO)C(=O)CC1 + hydrogen atom ([H]), 100.5

CC(=O)OC1CCC(=O)C(Cc2ccccc2)C1

C-C: methyl radical ([CH3]) + O=[C]OC1CCC(=O)C(Cc2ccccc2)C1, 93.8
C-O: acetyl radical (C[C]=O) + [O]C1CCC(=O)C(Cc2ccccc2)C1, 100.9
C-O: CC([O])=O + O=C1CC[CH]CC1Cc1ccccc1, 90.3
C-C: CC(=O)OC1C[CH]C(=O)CC1 + benzyl radical ([CH2]c1ccccc1), 69.7
C-C: [CH2]C1CC(OC(C)=O)CCC1=O + phenyl radical ([c]1ccccc1), 103.4
C-H: [CH2]C(=O)OC1CCC(=O)C(Cc2ccccc2)C1 + hydrogen atom ([H]), 98.2
C-H: CC(=O)O[C]1CCC(=O)C(Cc2ccccc2)C1 + hydrogen atom ([H]), 99.6
C-H: CC(=O)OC1[CH]CC(=O)C(Cc2ccccc2)C1 + hydrogen atom ([H]), 99.7
C-H: CC(=O)OC1C[CH]C(=O)C(Cc2ccccc2)C1 + hydrogen atom ([H]), 91.8
C-H: CC(=O)OC1CCC(=O)[C](Cc2ccccc2)C1 + hydrogen atom ([H]), 87.5
C-H: CC(=O)OC1CCC(=O)C([CH]c2ccccc2)C1 + hydrogen atom ([H]), 89.0
C-H: CC(=O)OC1CCC(=O)C(Cc2[c]cccc2)C1 + hydrogen atom ([H]), 112.3
C-H: CC(=O)OC1CCC(=O)C(Cc2c[c]ccc2)C1 + hydrogen atom ([H]), 112.5
C-H: CC(=O)OC1CCC(=O)C(Cc2cc[c]cc2)C1 + hydrogen atom ([H]), 113.0
C-H: CC(=O)OC1[CH]C(Cc2ccccc2)C(=O)CC1 + hydrogen atom ([H]), 100.0

CC(=O)OC1CCC(=O)C(N(C)C)C1

C-C: methyl radical ([CH3]) + CN(C)C1CC(O[C]=O)CCC1=O, 93.9
C-O: acetyl radical (C[C]=O) + CN(C)C1CC([O])CCC1=O, 98.6
C-O: CC([O])=O + CN(C)C1C[CH]CCC1=O, 88.9
C-N: CC(=O)OC1C[CH]C(=O)CC1 + C[N]C, 68.2
C-N: C[N]C1CC(OC(C)=O)CCC1=O + methyl radical ([CH3]), 75.7
C-H: [CH2]C(=O)OC1CCC(=O)C(N(C)C)C1 + hydrogen atom ([H]), 95.7
C-H: CC(=O)O[C]1CCC(=O)C(N(C)C)C1 + hydrogen atom ([H]), 98.6
C-H: CC(=O)OC1[CH]CC(=O)C(N(C)C)C1 + hydrogen atom ([H]), 97.1
C-H: CC(=O)OC1C[CH]C(=O)C(N(C)C)C1 + hydrogen atom ([H]), 91.0
C-H: CC(=O)OC1CCC(=O)[C](N(C)C)C1 + hydrogen atom ([H]), 77.2
C-H: [CH2]N(C)C1CC(OC(C)=O)CCC1=O + hydrogen atom ([H]), 91.0
C-H: CC(=O)OC1[CH]C(N(C)C)C(=O)CC1 + hydrogen atom ([H]), 99.3

CC(=O)OC1CCC(=O)C(N)C1

C-C: methyl radical ([CH3]) + NC1CC(O[C]=O)CCC1=O, 94.2
C-O: acetyl radical (C[C]=O) + NC1CC([O])CCC1=O, 100.8
C-O: CC([O])=O + NC1C[CH]CCC1=O, 90.3
C-N: CC(=O)OC1C[CH]C(=O)CC1 + amino radical ([NH2]), 79.3
C-H: [CH2]C(=O)OC1CCC(=O)C(N)C1 + hydrogen atom ([H]), 98.5
C-H: CC(=O)O[C]1CCC(=O)C(N)C1 + hydrogen atom ([H]), 99.9
C-H: CC(=O)OC1[CH]CC(=O)C(N)C1 + hydrogen atom ([H]), 99.6
C-H: CC(=O)OC1C[CH]C(=O)C(N)C1 + hydrogen atom ([H]), 92.7
C-H: CC(=O)OC1CCC(=O)[C](N)C1 + hydrogen atom ([H]), 74.8
N-H: CC(=O)OC1CCC(=O)C([NH])C1 + hydrogen atom ([H]), 100.7
C-H: CC(=O)OC1[CH]C(N)C(=O)CC1 + hydrogen atom ([H]), 100.7

CC(=O)OC1CCC(=O)C(S(C)(=O)=O)C1

C-C: methyl radical ([CH3]) + CS(=O)(=O)C1CC(O[C]=O)CCC1=O, 95.2
C-O: acetyl radical (C[C]=O) + CS(=O)(=O)C1CC([O])CCC1=O, 101.7
C-O: CC([O])=O + CS(=O)(=O)C1C[CH]CCC1=O, 90.4
C-S: CC(=O)OC1C[CH]C(=O)CC1 + C[S](=O)=O, 62.8
C-S: CC(=O)OC1CCC(=O)C([S](=O)=O)C1 + methyl radical ([CH3]), 73.0
C-H: [CH2]C(=O)OC1CCC(=O)C(S(C)(=O)=O)C1 + hydrogen atom ([H]), 99.0
C-H: CC(=O)O[C]1CCC(=O)C(S(C)(=O)=O)C1 + hydrogen atom ([H]), 100.2
C-H: CC(=O)OC1[CH]CC(=O)C(S(C)(=O)=O)C1 + hydrogen atom ([H]), 99.5
C-H: CC(=O)OC1C[CH]C(=O)C(S(C)(=O)=O)C1 + hydrogen atom ([H]), 91.7
C-H: CC(=O)OC1CCC(=O)[C](S(C)(=O)=O)C1 + hydrogen atom ([H]), 94.4
C-H: [CH2]S(=O)(=O)C1CC(OC(C)=O)CCC1=O + hydrogen atom ([H]), 105.0
C-H: CC(=O)OC1[CH]C(S(C)(=O)=O)C(=O)CC1 + hydrogen atom ([H]), 98.3